**Reaction energies (calculated, gas phase, 298.15 K, ±1.8 to 4 kJ/mol)**

| reaction | type | ΔH (kJ/mol) | ΔG (kJ/mol) | log10 K |
| --- | --- | --- | --- | --- |
| N#Cc1ccc(CC(CO)OC(F)(F)F)cc1 + C (methane) -> C#N (hydrogen cyanide) + Cc1ccc(CC(CO)OC(F)(F)F)cc1 | exchange of groups with methane | 36.2 | 31.0 | -5.4 |
| N#Cc1ccc(CC(CO)OC(F)(F)F)cc1 + O[N+](=O)[O-] (nitric acid) -> N#Cc1ccc(CC(CO)OC(F)(F)F)cc1[N+](=O)[O-] + O (water) | nitration of the aromatic ring with nitric acid | -97.0 | -89.2 | 15.6 |
| N#Cc1ccc(CC(CO)OC(F)(F)F)cc1 + C (methane) -> CCc1ccc(C#N)cc1 + OCCOC(F)(F)F | exchange of groups with methane | 24.9 | 10.7 | -1.9 |
| N#Cc1ccc(CC(CO)OC(F)(F)F)cc1 + ClCl (chlorine) -> N#Cc1ccc(CC(Cl)(CO)OC(F)(F)F)cc1 + Cl (hydrogen chloride) | chlorination of a saturated carbon | -116.9 | -109.3 | 19.2 |
| NC(=O)C(CO)C[SiH3] -> C=C(C[SiH3])C(N)=O + O (water) | loss of water | 32.9 | -16.0 | 2.8 |
| NC(=O)C(CO)C[SiH3] -> NC(=O)C(C=O)C[SiH3] + [H][H] (hydrogen) | loss of hydrogen from the alcohol | 81.0 | 41.6 | -7.3 |
| NC(=O)C(CO)C[SiH3] + C (methane) -> CCO (ethanol) + NC(=O)CC[SiH3] | exchange of groups with methane | 23.7 | 12.9 | -2.3 |
| NC(=O)C(CO)C[SiH3] + C (methane) -> CC(CO)C[SiH3] + NC=O (formamide) | exchange of groups with methane | 45.1 | 32.8 | -5.7 |
| NC(CO)CBr -> NC(C=O)CBr + [H][H] (hydrogen) | loss of hydrogen from the alcohol | 84.7 | 45.9 | -8.0 |
| NC(CO)CBr -> C=C(N)CBr + O (water) | loss of water | 18.9 | -29.0 | 5.1 |
| NC(CO)CBr + ClCl (chlorine) -> NC(CO)C(Cl)Br + Cl (hydrogen chloride) | chlorination of a saturated carbon | -108.5 | -107.4 | 18.8 |
| NC(CO)CBr + N (ammonia) -> NCC(N)CO + Br (hydrogen bromide) | exchange of bromine for amino | 19.8 | 23.6 | -4.1 |
| NC(CO)CC(F)(F)F -> NC(C=O)CC(F)(F)F + [H][H] (hydrogen) | loss of hydrogen from the alcohol | 85.2 | 46.8 | -8.2 |
| NC(CO)CC(F)(F)F + C (methane) -> CC(F)(F)F + CC(N)CO | exchange of groups with methane | 3.6 | -3.8 | 0.7 |
| NC(CO)CC(F)(F)F -> C=C(N)CC(F)(F)F + O (water) | loss of water | 19.8 | -28.4 | 5.0 |
| NC(CO)CC(F)(F)F + C (methane) -> CCC(F)(F)F + NCCO (ethanolamine) | exchange of groups with methane | 18.1 | 7.3 | -1.3 |
| NC(CO)CCO + ClCl (chlorine) -> NC(CO)C(Cl)CO + Cl (hydrogen chloride) | chlorination of a saturated carbon | -131.8 | -129.2 | 22.6 |
| NC(CO)CCO + C (methane) -> CCCO (1-propanol) + NCCO (ethanolamine) | exchange of groups with methane | 29.5 | 15.1 | -2.6 |
| NC(CO)CCO -> NC(CO)CC=O + [H][H] (hydrogen) | loss of hydrogen from the alcohol | 72.6 | 32.4 | -5.7 |
| NC(CO)CCO + ClCl (chlorine) -> NC(CO)CC(O)Cl + Cl (hydrogen chloride) | chlorination of a saturated carbon | -145.3 | -145.7 | 25.5 |
| NC(CO)CCl -> NC(C=O)CCl + [H][H] (hydrogen) | loss of hydrogen from the alcohol | 84.9 | 46.0 | -8.1 |
| NC(CO)CCl + C (methane) -> CC(N)CCl + CO (methanol) | exchange of groups with methane | 29.3 | 19.5 | -3.4 |
| NC(CO)CCl -> C=C(N)CO + Cl (hydrogen chloride) | loss of hydrogen chloride | 43.7 | -1.8 | 0.3 |
| NC(CO)CCl + ClCl (chlorine) -> NC(CO)C(Cl)Cl + Cl (hydrogen chloride) | chlorination of a saturated carbon | -111.0 | -109.8 | 19.2 |
| NCC(CO)c1ccc([N+](=O)[O-])cc1 -> NCC(C=O)c1ccc([N+](=O)[O-])cc1 + [H][H] (hydrogen) | loss of hydrogen from the alcohol | 79.7 | 39.2 | -6.9 |
| NCC(CO)c1ccc([N+](=O)[O-])cc1 + O[N+](=O)[O-] (nitric acid) -> NCC(CO)c1ccc([N+](=O)[O-])c([N+](=O)[O-])c1 + O (water) | nitration of the aromatic ring with nitric acid | -77.7 | -72.2 | 12.7 |
| NCC(CO)c1ccc([N+](=O)[O-])cc1 + C (methane) -> CC(CO)c1ccc([N+](=O)[O-])cc1 + CN (methylamine) | exchange of groups with methane | 27.5 | 14.8 | -2.6 |
| NCC(CO)c1ccc([N+](=O)[O-])cc1 + O[N+](=O)[O-] (nitric acid) -> NCC(CO)c1ccc([N+](=O)[O-])cc1[N+](=O)[O-] + O (water) | nitration of the aromatic ring with nitric acid | -103.5 | -97.9 | 17.1 |
| NCC(Cl)CO + C (methane) -> CC(Cl)CO + CN (methylamine) | exchange of groups with methane | 21.4 | 11.5 | -2.0 |
| NCC(Cl)CO -> NCC=CO + Cl (hydrogen chloride) | loss of hydrogen chloride | 42.2 | -1.7 | 0.3 |
| NCC(Cl)CO -> NCC(Cl)C=O + [H][H] (hydrogen) | loss of hydrogen from the alcohol | 86.8 | 48.7 | -8.5 |
| NCC(Cl)CO + ClCl (chlorine) -> NCC(Cl)C(O)Cl + Cl (hydrogen chloride) | chlorination of a saturated carbon | -140.3 | -136.8 | 24.0 |
| NCCC(CO)CC(=O)O + ClCl (chlorine) -> NCCC(Cl)(CO)CC(=O)O + Cl (hydrogen chloride) | chlorination of a saturated carbon | -134.6 | -134.0 | 23.5 |
| NCCC(CO)CC(=O)O + ClCl (chlorine) -> NCC(Cl)C(CO)CC(=O)O + Cl (hydrogen chloride) | chlorination of a saturated carbon | -124.1 | -125.6 | 22.0 |
| NCCC(CO)CC(=O)O -> C=C(CCN)CC(=O)O + O (water) | loss of water | 37.1 | -14.5 | 2.5 |
| NCCC(CO)Oc1ccccc1 + C (methane) -> CC(CCN)Oc1ccccc1 + CO (methanol) | exchange of groups with methane | 31.8 | 19.1 | -3.3 |
| NCCC(CO)Oc1ccccc1 + O[N+](=O)[O-] (nitric acid) -> NCCC(CO)Oc1ccc([N+](=O)[O-])cc1 + O (water) | nitration of the aromatic ring with nitric acid | -131.7 | -124.4 | 21.8 |
| NCCC(CO)Oc1ccccc1 + C (methane) -> CCCN + OCCOc1ccccc1 | exchange of groups with methane | 31.7 | 16.3 | -2.9 |
| NCCC(CO)Oc1ccccc1 -> NCCC(C=O)Oc1ccccc1 + [H][H] (hydrogen) | loss of hydrogen from the alcohol | 82.7 | 44.1 | -7.7 |
| NCCC(CO)c1ccc(C(F)(F)F)cc1 -> C=C(CCN)c1ccc(C(F)(F)F)cc1 + O (water) | loss of water | 33.9 | -15.9 | 2.8 |
| NCCC(CO)c1ccc(C(F)(F)F)cc1 + O[N+](=O)[O-] (nitric acid) -> NCCC(CO)c1ccc(C(F)(F)F)c([N+](=O)[O-])c1 + O (water) | nitration of the aromatic ring with nitric acid | -95.8 | -86.5 | 15.2 |
| NCCC(CO)c1ccc(C(F)(F)F)cc1 -> NCCC(C=O)c1ccc(C(F)(F)F)cc1 + [H][H] (hydrogen) | loss of hydrogen from the alcohol | 79.3 | 42.5 | -7.5 |
| NCCC(CO)c1ccc(C(F)(F)F)cc1 + C (methane) -> CC(CCN)c1ccc(C(F)(F)F)cc1 + CO (methanol) | exchange of groups with methane | 31.4 | 19.6 | -3.4 |
| NCCC(CO)c1ccc(F)cc1 + C (methane) -> CC(CCN)c1ccc(F)cc1 + CO (methanol) | exchange of groups with methane | 25.8 | 14.2 | -2.5 |
| NCCC(CO)c1ccc(F)cc1 -> C=C(CCN)c1ccc(F)cc1 + O (water) | loss of water | 25.7 | -23.5 | 4.1 |
| NCCC(CO)c1ccc(F)cc1 + O[N+](=O)[O-] (nitric acid) -> NCCC(CO)c1ccc(F)cc1[N+](=O)[O-] + O (water) | nitration of the aromatic ring with nitric acid | -104.2 | -99.7 | 17.5 |
| NCCC(CO)c1ccc(F)cc1 + ClCl (chlorine) -> NCCC(CO)c1ccc(F)cc1Cl + Cl (hydrogen chloride) | chlorination of the aromatic ring | -115.4 | -116.6 | 20.4 |